**Calculated tautomers (gas phase, 298.15 K, machine-learned potential, ±0.013 eV)**

tautomer A   tautomer B   ΔH (A to B) (eV)  ΔG (A to B) (eV)
COC(O)=COCS  COC(=O)COCS  -1.076            -1.093
COC=CO       COCC=O       -0.210            -0.227